## Tautomeric equilibria (computed, gas phase, 298.15 K, ±0.7 kcal/mol)

tautomer A: tautomer B; ΔH (A to B) (kcal/mol); ΔG (A to B) (kcal/mol); B at equilibrium (%)
C#Cc1c[nH]c2cc(NC(C)=O)ccc12: C#Cc1c[nH]c2cc(NC(=C)O)ccc12; 25.1; 25.7; <1
C#Cc1c[nH]c2cc(NC(C)=O)ccc12: C#Cc1c[nH]c2cc(N=C(C)O)ccc12; 10.8; 11.2; <1